Conformers, calculated (gas phase, atoms numbered as in the SMILES, hydrogens last, from a machine-learned potential, ±0.1 kcal/mol)

**C[C@H]1C[C@H](NC(=O)[C@H]2CCC[C@H](Cl)C2)C[C@H]1COc1ccccc1**

conformer: shape | relative energy (kcal/mol)
- 1: C3-C4-N5-C6 172°; C4-N5-C6-O7 -1°; N5-C6-C8-C9 131°; C15-C16-C17-O18 179°; C16-C17-O18-C19 -178°; C6 on C8 equatorial; Cl13 on C12 axial | 0.00
- 2: C3-C4-N5-C6 163°; C4-N5-C6-O7 0°; N5-C6-C8-C9 105°; C15-C16-C17-O18 172°; C16-C17-O18-C19 73°; C6 on C8 equatorial; Cl13 on C12 axial | 0.97
- 3: C3-C4-N5-C6 -65°; C4-N5-C6-O7 0°; N5-C6-C8-C9 118°; C15-C16-C17-O18 50°; C16-C17-O18-C19 179°; C6 on C8 equatorial; Cl13 on C12 axial | 1.25
- 4: C3-C4-N5-C6 173°; C4-N5-C6-O7 -6°; N5-C6-C8-C9 152°; C15-C16-C17-O18 58°; C16-C17-O18-C19 -180°; C6 on C8 axial; Cl13 on C12 equatorial | 2.10
- 5: C3-C4-N5-C6 173°; C4-N5-C6-O7 -5°; N5-C6-C8-C9 164°; C15-C16-C17-O18 68°; C16-C17-O18-C19 -113°; C6 on C8 axial; Cl13 on C12 equatorial | 4.40

**C[C@H]1C[C@H](NC(=O)[C@H]2CCC[C@@H](Cl)C2)C[C@H]1COc1ccccc1**

- 1: C3-C4-N5-C6 170°; C4-N5-C6-O7 -3°; N5-C6-C8-C9 -180°; C15-C16-C17-O18 178°; C16-C17-O18-C19 -178°; C6 on C8 axial; Cl13 on C12 axial | 0.00
- 2: C3-C4-N5-C6 74°; C4-N5-C6-O7 -13°; N5-C6-C8-C9 -178°; C15-C16-C17-O18 -64°; C16-C17-O18-C19 179°; C6 on C8 axial; Cl13 on C12 axial | 1.39
- 3: C3-C4-N5-C6 -66°; C4-N5-C6-O7 4°; N5-C6-C8-C9 6°; C15-C16-C17-O18 -64°; C16-C17-O18-C19 178°; C6 on C8 axial; Cl13 on C12 axial | 1.66
- 4: C3-C4-N5-C6 170°; C4-N5-C6-O7 -2°; N5-C6-C8-C9 165°; C15-C16-C17-O18 178°; C16-C17-O18-C19 -178° | 4.44
- 5: C3-C4-N5-C6 80°; C4-N5-C6-O7 6°; N5-C6-C8-C9 96°; C15-C16-C17-O18 -179°; C16-C17-O18-C19 -180° | 5.10

**O=C(Oc1ccccc1)c1cncnc1**

- 1: O1-C2-O3-C4 0°; C2-O3-C4-C5 118°; O1-C2-C10-C11 -2° | 0.00
- 2: O1-C2-O3-C4 0°; C2-O3-C4-C5 -101°; O1-C2-C10-C11 0° | 0.07

**CC(=O)/C=C\[C@H](F)C=O**

- 1: C1-C2-C4-C5 164°; C4-C5-C6-F7 -157°; C5-C6-C8-O9 115° | 0.00
- 2: C1-C2-C4-C5 -177°; C4-C5-C6-F7 -166°; C5-C6-C8-O9 -24° | 0.46